**Reaction thermochemistry, computed (isolated molecules, 298.15 K, machine-learned potential, ±2 kJ/mol)**

reaction,ΔH (kJ/mol),Gibbs energy of reaction (kJ/mol)
Nc1nc(Br)co1 + O[N+](=O)[O-] → Nc1nc(Br)c([N+](=O)[O-])o1 + O,-94,-89
Nc1nc(Br)co1 + Cl → Nc1nc(Cl)co1 + Br,4,4
Nc1nc(Br)co1 + ClCl → Nc1nc(Br)c(Cl)o1 + Cl,-103,-102